Relaxed molecules, computed positions (Å). Atoms in no particular order

Positions:
H1 -2.719 1.053 0.984
H2 1.450 1.963 1.136
H3 -1.546 1.933 1.962
H4 -1.117 1.096 -2.184
C5 -0.149 -0.852 1.183
H6 -1.836 -0.394 -1.593
C7 1.142 1.707 0.121
C8 1.620 -1.878 -0.349
H9 -2.022 2.558 0.385
C10 2.289 -1.852 -1.352
H11 -0.140 -0.372 -2.096
N12 -0.617 -2.198 0.763
C13 -0.920 0.199 -1.593
H14 0.995 2.638 -0.428
C15 -1.804 1.646 0.942
Si16 -0.419 0.686 0.138
H17 1.303 -2.450 1.678
H18 -0.290 -0.714 2.251
H19 -0.880 -2.160 -0.218
H20 1.957 1.156 -0.349
H21 2.877 -1.826 -2.236
C22 0.827 -1.937 0.853

Bonds of each atom but hydrogen, with their lengths:
C5: N12 1.486, Si16 1.879, H18 1.086, C22 1.496
C7: H2 1.091, H14 1.091, Si16 1.865, H20 1.090
C8: C10 1.206, C22 1.441
C10: C8 1.206, H21 1.062
N12: C5 1.486, H19 1.016, C22 1.470
C13: H4 1.092, H6 1.091, H11 1.090, Si16 1.867
C15: H1 1.091, H3 1.091, H9 1.091, Si16 1.867
Si16: C5 1.879, C7 1.865, C13 1.867, C15 1.867
C22: C5 1.496, C8 1.441, N12 1.470, H17 1.082

Triple bond: C8#C10

SMILES: C#C[C@@H]1N[C@@H]1[Si](C)(C)C

Atoms in the order of the SMILES: C10, C8, C22, N12, C5, Si16, C15, C13, C7

Positions:
H1 -0.564 -0.327 -2.142
C2 -0.543 -1.994 1.552
C3 0.598 -2.614 3.715
C4 -0.052 1.610 -3.045
H5 1.948 1.581 -2.225
H6 1.590 -2.446 4.130
H7 1.660 0.347 -3.444
H8 0.992 1.529 1.609
H9 -0.125 2.144 -0.383
H10 -2.318 2.144 -1.524
H11 -2.626 0.435 -0.968
C12 0.849 -0.365 2.601
H13 1.516 -0.068 3.402
C14 0.304 -1.646 2.604
H15 -0.975 -2.986 1.525
H16 -1.500 -1.403 -0.263
H17 -0.541 1.419 -4.004
C18 -0.295 0.193 0.537
C19 -0.669 0.740 -1.984
H20 0.546 -3.642 3.363
C21 -1.902 1.181 -1.263
C22 0.554 0.539 1.588
H23 -0.250 2.656 -2.799
C24 -0.839 -1.094 0.537
C25 1.449 1.381 -3.172
H26 -0.123 -2.506 4.527
C27 -0.575 1.171 -0.541
H28 1.889 2.026 -3.932

Bonds of each atom but hydrogen, with their lengths:
C2: C14 1.395, H15 1.082, C24 1.388
C3: H6 1.088, C14 1.503, H20 1.088, H26 1.091
C4: H17 1.093, C19 1.504, H23 1.093, C25 1.524
C12: H13 1.084, C14 1.392, C22 1.389
C14: C2 1.395, C3 1.503, C12 1.392
C18: C22 1.395, C24 1.397, C27 1.482
C19: H1 1.084, C4 1.504, C21 1.495, C27 1.509
C21: H10 1.081, H11 1.081, C19 1.495, C27 1.511
C22: H8 1.083, C12 1.389, C18 1.395
C24: C2 1.388, H16 1.083, C18 1.397
C25: C4 1.524, H5 1.089, H7 1.090, H28 1.090
C27: H9 1.084, C18 1.482, C19 1.509, C21 1.511

Aromatic bonds: C2:C14, C2:C24, C12:C14, C12:C22, C18:C22, C18:C24

SMILES: CC[C@@H]1C[C@H]1c1ccc(C)cc1

Atoms in the order of the SMILES: C25, C4, C19, C21, C27, C18, C22, C12, C14, C3, C2, C24

Positions:
H1 -3.165 1.931 -1.436
H2 0.123 2.707 -1.079
H3 -1.115 3.623 -0.194
O4 1.643 -2.463 4.311
H5 1.098 -2.960 -0.192
C6 -0.550 3.562 -1.125
C7 -0.516 3.121 -3.890
C8 -1.572 0.692 -2.172
H9 0.092 4.009 -4.061
H10 -1.559 0.807 0.003
C11 -2.521 1.840 -2.311
C12 1.419 -2.854 1.922
C13 -0.240 -0.710 -0.685
H14 -1.057 2.897 -4.808
H15 -0.179 -0.963 -2.528
H16 -0.428 0.535 1.750
H17 0.039 4.474 -1.214
H18 1.699 -4.527 4.111
H19 0.132 2.277 -3.655
C20 0.942 -2.380 0.705
C21 -1.143 0.305 -0.854
C22 1.220 -2.101 3.076
H23 3.245 -3.689 3.828
O24 0.252 -1.371 -1.724
H25 1.939 -3.798 1.955
C26 0.547 -0.878 3.001
H27 0.414 -0.303 3.906
C28 0.074 -0.421 1.788
C29 0.259 -1.170 0.618
P30 -1.708 3.502 -2.551
C31 2.330 -3.695 4.422
H32 -3.143 1.680 -3.192
O33 -1.149 0.123 -3.196
H34 2.580 -3.802 5.472

Bonds of each atom but hydrogen, with their lengths:
O4: C22 1.355, C31 1.415
C6: H2 1.089, H3 1.091, H17 1.089, P30 1.838
C7: H9 1.090, H14 1.089, H19 1.090, P30 1.833
C8: C11 1.496, C21 1.439, O33 1.245
C11: H1 1.090, C8 1.496, P30 1.866, H32 1.090
C12: C20 1.390, C22 1.392, H25 1.078
C13: C21 1.369, O24 1.326, C29 1.469
C20: H5 1.080, C12 1.390, C29 1.392
C21: C8 1.439, H10 1.077, C13 1.369
C22: O4 1.355, C12 1.392, C26 1.398
O24: C13 1.326, H15 0.999
C26: C22 1.398, H27 1.080, C28 1.380
C28: H16 1.080, C26 1.380, C29 1.401
C29: C13 1.469, C20 1.392, C28 1.401
P30: C6 1.838, C7 1.833, C11 1.866
C31: O4 1.415, H18 1.090, H23 1.091, H34 1.085
O33: C8 1.245

Double bonds: C8=O33, C13=C21
Aromatic bonds: C12:C20, C12:C22, C20:C29, C22:C26, C26:C28, C28:C29

SMILES: COc1ccc(/C(O)=C/C(=O)CP(C)C)cc1

Atoms in the order of the SMILES: C31, O4, C22, C12, C20, C29, C13, O24, C21, C8, O33, C11, P30, C7, C6, C28, C26

Positions:
H1 1.572 -0.178 -0.616
O2 0.171 -0.437 2.490
H3 0.345 1.100 1.105
H4 -0.906 2.691 -2.510
C5 -0.309 0.265 1.355
H6 -1.295 -1.077 -0.085
C7 -0.488 1.819 -2.072
H8 0.596 -1.184 -1.684
O9 1.094 -1.348 1.879
C10 0.005 0.830 -1.593
C11 0.556 -0.367 -0.964
C12 -0.292 -0.794 0.228
O13 0.257 -1.941 0.863
H14 -1.305 0.620 1.604

Bonds of each atom but hydrogen, with their lengths:
O2: C5 1.418, O9 1.434
C5: O2 1.418, H3 1.090, C12 1.547, H14 1.086
C7: H4 1.062, C10 1.204
O9: O2 1.434, O13 1.444
C10: C7 1.204, C11 1.460
C11: H1 1.090, H8 1.090, C10 1.460, C12 1.524
C12: C5 1.547, H6 1.088, C11 1.524, O13 1.421
O13: O9 1.444, C12 1.421

Triple bond: C7#C10

SMILES: C#CC[C@@H]1COOO1

Atoms in the order of the SMILES: C7, C10, C11, C12, C5, O2, O9, O13

Positions:
H1 -1.191 -1.262 -2.606
C2 1.044 -0.390 3.209
H3 0.543 0.321 3.849
H4 -2.365 -0.372 -1.635
H5 1.150 -1.208 -0.824
C6 -0.310 0.300 -1.396
H7 -1.403 1.820 -2.507
C8 -0.663 0.987 -0.092
C9 0.206 -1.451 2.555
H10 1.579 -0.534 1.077
C11 -0.205 0.718 1.276
H12 -1.300 -1.556 -0.866
H13 -0.906 1.006 2.059
H14 0.322 2.157 -2.321
O15 0.300 1.841 0.540
H16 2.046 -0.649 3.511
H17 -0.855 -1.444 2.758
C18 -0.410 1.367 -2.489
H19 -1.647 1.454 -0.152
H20 0.636 -2.430 2.414
H21 1.326 -0.592 -2.460
C22 -1.356 -0.787 -1.638
C23 0.756 -0.315 1.734
H24 -0.221 0.926 -3.468
C25 1.087 -0.309 -1.434
H26 1.834 0.406 -1.094

Bonds of each atom but hydrogen, with their lengths:
C2: H3 1.080, C9 1.502, H16 1.078, C23 1.505
C6: C8 1.516, C18 1.531, C22 1.528, C25 1.524
C8: C6 1.516, C11 1.467, O15 1.434, H19 1.091
C9: C2 1.502, H17 1.080, H20 1.079, C23 1.506
C11: C8 1.467, H13 1.090, O15 1.435, C23 1.483
O15: C8 1.434, C11 1.435
C18: C6 1.531, H7 1.092, H14 1.090, H24 1.090
C22: H1 1.091, H4 1.091, C6 1.528, H12 1.091
C23: C2 1.505, C9 1.506, H10 1.076, C11 1.483
C25: H5 1.088, C6 1.524, H21 1.091, H26 1.089

SMILES: CC(C)(C)[C@@H]1O[C@@H]1C1CC1

Atoms in the order of the SMILES: C18, C6, C22, C25, C8, O15, C11, C23, C9, C2

Positions:
H1 -2.006 1.456 0.801
N2 1.718 0.165 -0.893
C3 -1.077 -0.159 -0.192
C4 -1.371 0.615 1.055
H5 1.840 -1.877 -0.276
O6 -1.681 -0.088 -1.226
H7 -0.452 0.961 1.521
O8 2.824 0.027 -1.388
C9 1.105 -1.087 -0.341
H10 -1.890 -0.036 1.758
N11 -0.093 -1.181 -0.019
O12 1.083 1.200 -0.796

Bonds of each atom but hydrogen, with their lengths:
N2: O8 1.220, C9 1.499, O12 1.218
C3: C4 1.497, O6 1.200, N11 1.429
C4: H1 1.084, C3 1.497, H7 1.087, H10 1.090
O6: C3 1.200
O8: N2 1.220
C9: N2 1.499, H5 1.081, N11 1.244
N11: C3 1.429, C9 1.244
O12: N2 1.218

Double bonds: N2=O8, C3=O6, C9=N11

SMILES: CC(=O)/N=C\[N+](=O)[O-]

Atoms in the order of the SMILES: C4, C3, O6, N11, C9, N2, O8, O12